# Heats of reaction (calculated, isolated molecules, 298.15 K, machine-learned potential, ±2 kJ/mol)

| reaction | type | reaction enthalpy (kJ/mol) | Gibbs energy of reaction (kJ/mol) |
| --- | --- | --- | --- |
| CC(CS)CC(F)(F)F + C (methane) = CC(C)CC(F)(F)F + CS (methanethiol) | exchange of groups with methane | 15.8 | 5.2 |
| CC(CS)CC(F)(F)F + ClCl (chlorine) = CC(CC(F)(F)F)C(S)Cl + Cl (hydrogen chloride) | chlorination of a saturated carbon | -114.3 | -112.9 |
| CC(CS)CN(C)C + ClCl (chlorine) = CC(CS)CN(C)CCl + Cl (hydrogen chloride) | chlorination of a saturated carbon | -139.4 | -140.3 |
| CC(CS)CN(C)C + C (methane) = CCCN(C)C + CCS | exchange of groups with methane | 24.5 | 12.3 |
| CC(CS)CS + ClCl (chlorine) = CC(Cl)(CS)CS + Cl (hydrogen chloride) | chlorination of a saturated carbon | -140.1 | -135.0 |
| CC(CS)CS + C (methane) = CC(C)CS + CS (methanethiol) | exchange of groups with methane | 17.4 | 8.1 |
| CCCC(C)CBr = C=C(C)CCC + Br (hydrogen bromide) | loss of hydrogen bromide | 64.4 | 18.7 |
| CCCC(C)CBr + Cl (hydrogen chloride) = CCCC(C)CCl + Br (hydrogen bromide) | exchange of bromine for chlorine | 9.8 | 9.1 |